**Heats of reaction (computed, isolated molecules, 298.15 K, from a machine-learned potential, ±0.8 kcal/mol)**

reaction                                                                                         ΔH (kcal/mol)  Gibbs energy of reaction (kcal/mol)
NC(O)(CCl)CCO + C = CCCl + NC(O)CCO                                                              6.7            4.1
NC(O)(CCl)CCO + ClCl = NC(O)(CCl)CC(O)Cl + Cl                                                    -33.2          -32.7
NC(O)(CCl)CCO = NC(O)(CCl)CC=O + [H][H]                                                          18.7           10.0
NC(O)(CCl)CCO + C = CCCO + NC(O)CCl                                                              8.7            5.6
NC(O)(CCl)CCO + ClCl = NC(O)(CCl)C(Cl)CO + Cl                                                    -27.3          -26.6
NC(O)(CCl)CCO + O = NC(O)(CO)CCO + Cl                                                            5.1            5.7
NC(O)(CCl)CCO = C=CC(N)(O)CCl + O                                                                10.8           -0.7
NC(O)(CCl)CCO = NC(=CCO)CCl + O                                                                  14.0           1.5
NC(O)(COC(F)(F)F)c1ccco1 + C = CCOC(F)(F)F + NC(O)c1ccco1                                        5.1            1.9
NC(O)(COC(F)(F)F)c1ccco1 + ClCl = NC(O)(COC(F)(F)F)c1occc1Cl + Cl                                -24.7          -23.8
NC(O)(COC(F)(F)F)c1ccco1 + C = CC(N)(O)c1ccco1 + COC(F)(F)F                                      3.4            0.5
NC(O)(COC(F)(F)F)c1ccco1 + ClCl = NC(O)(c1ccco1)C(Cl)OC(F)(F)F + Cl                              -28.6          -27.5
NC(O)(COC(F)(F)F)c1ccco1 = NC(=COC(F)(F)F)c1ccco1 + O                                            9.2            -2.6
NC(O)(COC(F)(F)F)c1ccco1 + ClCl = NC(O)(COC(F)(F)F)c1ccc(Cl)o1 + Cl                              -26.3          -25.5
NC(O)(COC(F)(F)F)c1ccco1 + O[N+](=O)[O-] = NC(O)(COC(F)(F)F)c1cc([N+](=O)[O-])co1 + O            -26.6          -24.9
NC(O)(COC(F)(F)F)c1ccco1 + O[N+](=O)[O-] = NC(O)(COC(F)(F)F)c1ccc([N+](=O)[O-])o1 + O            -25.0          -23.2
NC(O)(CS)c1ccc(C(F)(F)F)cc1 + O[N+](=O)[O-] = NC(O)(CS)c1ccc(C(F)(F)F)cc1[N+](=O)[O-] + O        -23.6          -21.6
NC(O)(CS)c1ccc(C(F)(F)F)cc1 + ClCl = NC(O)(CS)c1ccc(C(F)(F)F)c(Cl)c1 + Cl                        -26.2          -25.4
NC(O)(CS)c1ccc(C(F)(F)F)cc1 + ClCl = NC(O)(c1ccc(C(F)(F)F)cc1)C(S)Cl + Cl                        -26.0          -25.0
NC(O)(CS)c1ccc(C(F)(F)F)cc1 + C = CC(N)(O)c1ccc(C(F)(F)F)cc1 + CS                                5.7            2.9
NC(O)(CS)c1ccc(C(F)(F)F)cc1 + C = CCS + NC(O)c1ccc(C(F)(F)F)cc1                                  9.6            6.3
NC(O)(CS)c1ccc(C(F)(F)F)cc1 + O[N+](=O)[O-] = NC(O)(CS)c1ccc(C(F)(F)F)c([N+](=O)[O-])c1 + O      -22.2          -20.4
NC(O)(CS)c1ccc(C(F)(F)F)cc1 + ClCl = NC(O)(CS)c1ccc(C(F)(F)F)cc1Cl + Cl                          -25.9          -24.8
NC(O)(CS)c1ccc(C(F)(F)F)cc1 = NC(=CS)c1ccc(C(F)(F)F)cc1 + O                                      9.1            -3.0
NC(O)(C[N+](=O)[O-])c1ccncc1 + C = CC[N+](=O)[O-] + NC(O)c1ccncc1                                7.0            3.5
NC(O)(C[N+](=O)[O-])c1ccncc1 + O[N+](=O)[O-] = NC(O)(C[N+](=O)[O-])c1ccncc1[N+](=O)[O-] + O      -23.2          -21.3
NC(O)(C[N+](=O)[O-])c1ccncc1 + 3 [H][H] = NCC(N)(O)c1ccncc1 + 2 O                                -106.6         -103.3
NC(O)(C[N+](=O)[O-])c1ccncc1 + ClCl = NC(O)(C[N+](=O)[O-])c1ccncc1Cl + Cl                        -25.8          -24.9
NC(O)(C[N+](=O)[O-])c1ccncc1 + ClCl = NC(O)(C[N+](=O)[O-])c1ccnc(Cl)c1 + Cl                      -30.5          -29.8
NC(O)(C[N+](=O)[O-])c1ccncc1 + ClCl = NC(O)(c1ccncc1)C(Cl)[N+](=O)[O-] + Cl                      -23.2          -22.5
NC(O)(C[N+](=O)[O-])c1ccncc1 + C = Cc1ccncc1 + NC(O)C[N+](=O)[O-]                                5.1            1.7
NC(O)(C[N+](=O)[O-])c1ccncc1 = NC(=C[N+](=O)[O-])c1ccncc1 + O                                    5.1            -6.5
NC(O)(C[SiH3])OC(F)(F)F + ClCl = NC(O)(OC(F)(F)F)C([SiH3])Cl + Cl                                -26.0          -25.3
NC(O)(C[SiH3])OC(F)(F)F + C = CC[SiH3] + NC(O)OC(F)(F)F                                          7.2            3.9
NC(O)(C[SiH3])OC(F)(F)F = NC(=C[SiH3])OC(F)(F)F + O                                              15.5           3.2
NC(O)(C[SiH3])OC(F)(F)F + C = CC(N)(O)OC(F)(F)F + C[SiH3]                                        -0.1           -1.5
NC(O)(Cc1ccccc1)C[N+](=O)[O-] = NC(=Cc1ccccc1)C[N+](=O)[O-] + O                                  10.5           -1.4
NC(O)(Cc1ccccc1)C[N+](=O)[O-] + C = CC(N)(O)C[N+](=O)[O-] + Cc1ccccc1                            3.3            -0.1
NC(O)(Cc1ccccc1)C[N+](=O)[O-] + ClCl = NC(O)(Cc1cccc(Cl)c1)C[N+](=O)[O-] + Cl                    -29.3          -28.6
NC(O)(Cc1ccccc1)C[N+](=O)[O-] + ClCl = NC(O)(Cc1ccc(Cl)cc1)C[N+](=O)[O-] + Cl                    -28.9          -28.3
NC(O)(Cc1ccccc1)C[N+](=O)[O-] = NC(=C[N+](=O)[O-])Cc1ccccc1 + O                                  5.5            -6.0
NC(O)(Cc1ccccc1)C[N+](=O)[O-] + O[N+](=O)[O-] = NC(O)(Cc1ccc([N+](=O)[O-])cc1)C[N+](=O)[O-] + O  -30.4          -28.8
NC(O)(Cc1ccccc1)C[N+](=O)[O-] + C = CCc1ccccc1 + NC(O)C[N+](=O)[O-]                              8.2            5.0
NC(O)(Cc1ccccc1)C[N+](=O)[O-] + O[N+](=O)[O-] = NC(O)(Cc1cccc([N+](=O)[O-])c1)C[N+](=O)[O-] + O  -30.3          -28.5